Conformers (calculated, gas phase, atoms numbered as in the SMILES, hydrogens last, machine-learned potential, ±0.4 kJ/mol):

CC(C)[C@](C)(F)[C@H]1C[C@@H]2CCS[C@H]2C1

conformer: shape, energy above the lowest (kJ/mol)
- 1: C1-C2-C4-C5 -68°; C2-C4-C7-C8 58°, 0.00
- 2: C1-C2-C4-C5 -55°; C2-C4-C7-C8 171°, 5.28
- 3: C1-C2-C4-C5 169°; C2-C4-C7-C8 70°, 8.40
- 4: C1-C2-C4-C5 62°; C2-C4-C7-C8 166°, 8.77
- 5: C1-C2-C4-C5 54°; C2-C4-C7-C8 -80°, 10.56

CC(C)[C@](C)(F)[C@H]1C[C@@H]2CCS[C@@H]2C1

- 1: C1-C2-C4-C5 -69°; C2-C4-C7-C8 54°, 0.00
- 2: C1-C2-C4-C5 -71°; C2-C4-C7-C8 52°, 2.93
- 3: C1-C2-C4-C5 54°; C2-C4-C7-C8 172°, 7.65
- 4: C1-C2-C4-C5 161°; C2-C4-C7-C8 63°, 8.44
- 5: C1-C2-C4-C5 -177°; C2-C4-C7-C8 173°, 10.72

CC(C)[C@](C)(F)[C@@H]1C[C@H]2CCS[C@H]2C1

- 1: C1-C2-C4-C5 55°; C2-C4-C7-C8 172°, 0.00
- 2: C1-C2-C4-C5 -71°; C2-C4-C7-C8 172°, 3.39
- 3: C1-C2-C4-C5 178°; C2-C4-C7-C8 -59°, 9.36
- 4: C1-C2-C4-C5 -51°; C2-C4-C7-C8 -65°, 11.31
- 5: C1-C2-C4-C5 -75°; C2-C4-C7-C8 178°, 12.93

CC(C)[C@](C)(c1cnoc1)N1[C@](C)(F)C[C@]2(C)S[C@H](Cl)C[C@]12C#N

- 1: C1-C2-C4-C5 -76°; C2-C4-C6-C7 162°; C2-C4-N11-C12 -132°, 0.00
- 2: C1-C2-C4-C5 -73°; C2-C4-C6-C7 -24°; C2-C4-N11-C12 -133°, 2.86
- 3: C1-C2-C4-C5 173°; C2-C4-C6-C7 -66°; C2-C4-N11-C12 137°, 10.38
- 4: C1-C2-C4-C5 60°; C2-C4-C6-C7 149°; C2-C4-N11-C12 -91°, 18.33
- 5: C1-C2-C4-C5 68°; C2-C4-C6-C7 -28°; C2-C4-N11-C12 41°, 20.17

CC(C)[C@](C)(c1cnoc1)N1[C@](C)(F)C[C@@]2(C)S[C@@H](Cl)C[C@@]12C#N

- 1: C1-C2-C4-C5 51°; C2-C4-C6-C7 -70°; C2-C4-N11-C12 -46°, 0.00
- 2: C1-C2-C4-C5 -63°; C2-C4-C6-C7 -14°; C2-C4-N11-C12 -147°, 3.10
- 3: C1-C2-C4-C5 49°; C2-C4-C6-C7 -74°; C2-C4-N11-C12 160°, 3.18
- 4: C1-C2-C4-C5 61°; C2-C4-C6-C7 131°; C2-C4-N11-C12 -71°, 4.97
- 5: C1-C2-C4-C5 -68°; C2-C4-C6-C7 -9°; C2-C4-N11-C12 59°, 7.44

CC(C)[C@H](C)[C@H](C)c1cc2nc[nH]c2c2c1OCC[C@]2(O)N(C)C

- 1: C1-C2-C4-C5 -62°; C2-C4-C6-C7 -50°; C4-C6-C8-C9 -116°; C19-C20-O21-H47 160°; C19-C20-N22-C23 58°, 0.00
- 2: C1-C2-C4-C5 -176°; C2-C4-C6-C7 43°; C4-C6-C8-C9 115°; C19-C20-O21-H47 159°; C19-C20-N22-C23 -66°, 6.77
- 3: C1-C2-C4-C5 -61°; C2-C4-C6-C7 -50°; C4-C6-C8-C9 68°; C19-C20-O21-H47 -52°; C19-C20-N22-C23 -169°; hydrogen bond N13-H···O21 2.22 Å, 13.51
- 4: C1-C2-C4-C5 -173°; C2-C4-C6-C7 -170°; C4-C6-C8-C9 -109°; C19-C20-O21-H47 158°; C19-C20-N22-C23 58°, 15.74
- 5: C1-C2-C4-C5 80°; C2-C4-C6-C7 -58°; C4-C6-C8-C9 -116°; C19-C20-O21-H47 55°; C19-C20-N22-C23 70°, 23.64